Electron affinities of radicals, calculated (isolated molecules, 298.15 K, ±2 kJ/mol):

| radical | anion | electron affinity (kJ/mol) |
| --- | --- | --- |
| [CH2]C(=O)c1ccc(NC(C)=O)nn1 | [CH2-]C(=O)c1ccc(NC(C)=O)nn1 | 216 |
| [CH2]C(=O)Nc1ccc(Br)nn1 | [CH2-]C(=O)Nc1ccc(Br)nn1 | 236 |
| [CH2]C(=O)Nc1ccc(C(C)=O)nn1 | [CH2-]C(=O)Nc1ccc(C(C)=O)nn1 | 243 |
| C#Cc1ccc([S])nn1 | C#Cc1ccc([S-])nn1 | 299 |
| CC(=O)[N]c1ccc(Br)nn1 | CC(=O)[N-]c1ccc(Br)nn1 | 328 |
| CC(=O)[N]c1ccc(C(C)=O)nn1 | CC(=O)[N-]c1ccc(C(C)=O)nn1 | 335 |
| [C]#Cc1ccc(SC)nn1 | [C-]#Cc1ccc(SC)nn1 | 345 |
| [C]#Cc1cccnn1 | [C-]#Cc1cccnn1 | 350 |
| [C]#Cc1ccc(S)nn1 | [C-]#Cc1ccc(S)nn1 | 353 |
| [C]#Cc1ccc([N+](=O)[O-])nn1 | [C-]#Cc1ccc([N+](=O)[O-])nn1 | 404 |